Conformers of O/N=C/N1C[C@@H](C(F)F)[C@H]1B(O)O, computed (isolated molecules, atoms numbered as in the SMILES, hydrogens last, from a machine-learned potential, ±0.004 eV):

conformer: shape | relative energy (eV)
1: H14-O1-N2-C3 176°; N2-C3-N4-C5 153°; C5-C6-C7-F8 48°; C6-C10-B11-O12 153°; C10-B11-O12-H21 1°; hydrogen bond O12-H···N2 1.95 Å | 0.000
2: H14-O1-N2-C3 178°; N2-C3-N4-C5 144°; C5-C6-C7-F8 -65°; C6-C10-B11-O12 158°; C10-B11-O12-H21 0°; hydrogen bond O12-H···N2 1.94 Å | 0.104
3: H14-O1-N2-C3 179°; N2-C3-N4-C5 -20°; C5-C6-C7-F8 46°; C6-C10-B11-O12 -80°; C10-B11-O12-H21 -5° | 0.282